Computed bonds broken and formed (isolated molecules, 298.15 K, bond dissociation enthalpies in kJ/mol, machine-learned potential, ±2 kJ/mol)

CN1CCOC(Cl)C1 + CCl -> C + CN1CCOC(Cl)(Cl)C1: ΔH -15.6 kJ/mol
  broken: H-C in CN1CCOC(Cl)C1 404.4, C-Cl in CCl 349.7
  formed: H-C in C 438.0, C-Cl in CN1CCOC(Cl)(Cl)C1 331.7

COC1CN(N)CCO1 + C -> COC + NN1CCOCC1: ΔH 59.2 kJ/mol
  broken: O-C in COC1CN(N)CCO1 376.1, C-H in C 438.0
  formed: O-C in COC 349.5, C-H in NN1CCOCC1 405.4

COC1CNCCO1 + OO -> OC1CNCCO1 + COO: ΔH -17.6 kJ/mol
  broken: C-O in COC1CNCCO1 379.0, O-O in OO 209.5
  formed: C-O in OC1CNCCO1 421.8, O-O in COO 184.3